Conformers (computed, gas phase, atoms numbered as in the SMILES, hydrogens last, from a machine-learned potential, ±0.1 kcal/mol):

O=C(B(O)O)C(=O)C1CC1

conformer: shape | relative energy (kcal/mol)
- 1: O1-C2-B3-O4 0°; C2-B3-O4-H11 0°; C2-B3-O5-H12 1°; O1-C2-C6-O7 180°; C2-C6-C8-C9 147°; hydrogen bond O5-H···O7 1.97 Å | 0.00
- 2: O1-C2-B3-O4 -1°; C2-B3-O4-H11 180°; C2-B3-O5-H12 0°; O1-C2-C6-O7 -179°; C2-C6-C8-C9 147°; hydrogen bond O5-H···O7 1.89 Å | 1.41
- 3: O1-C2-B3-O4 0°; C2-B3-O4-H11 -180°; C2-B3-O5-H12 0°; O1-C2-C6-O7 -179°; C2-C6-C8-C9 35°; hydrogen bond O5-H···O7 1.87 Å | 3.80

COC1=CCC[C@@H]1Br

- 1: C1-O2-C3-C4 2° | 0.00
- 2: C1-O2-C3-C4 -159° | 3.11